# Geometry (calculated, isolated molecules, Å, at the energy minimum)

33
C10H20O3
O -1.53 -1.14 -0.55
H 0.27 -3.09 2.60
C 1.64 -1.90 0.75
C -0.19 -2.18 2.20
H -0.38 3.68 -1.52
H 2.50 -1.24 0.65
C 1.99 -2.64 -1.61
H -0.70 -1.66 3.01
H -1.70 0.71 1.31
H 2.86 -1.99 -1.70
H 2.32 -3.63 -1.29
H -2.11 3.44 -1.24
H -0.92 -2.45 1.44
H 1.98 -2.88 1.10
C -1.90 1.68 0.85
C 1.01 -2.07 -0.62
H 1.53 -2.73 -2.60
C -1.13 3.41 -0.77
H 0.11 -2.68 -0.56
H -0.13 1.30 -2.10
H 1.32 2.24 -0.28
C -0.84 2.03 -0.19
C 0.54 2.03 0.46
H 0.59 2.80 1.23
O 0.63 -0.76 -1.10
H 0.77 1.07 0.93
C -0.66 -0.40 -0.95
H -1.87 1.07 -1.83
H -2.89 1.64 0.40
O 0.79 -1.30 1.70
C -0.88 1.02 -1.37
H -1.11 4.16 0.02
H -1.90 2.44 1.63

Structure: COC[C@H](C)OC(=O)CC(C)(C)C